**Proton affinities, calculated (gas phase, 298.15 K, machine-learned potential, ±0.03 eV)**

C=CC(OC=Cc1ccco1)C1CO1:

ion formed	atom	proton affinity (eV)
C=CC(OC=Cc1ccco1)C1C[OH+]1	O	8.989
C=CC([OH+]C=Cc1ccco1)C1CO1	O	8.781

O=C(Oc1ccccc1)C(=O)[N+](=O)[O-]:

ion formed	atom	proton affinity (eV)
O=C(C(=[OH+])Oc1ccccc1)[N+](=O)[O-]	O	7.862
O=C(Oc1ccccc1)C(=[OH+])[N+](=O)[O-]	O	7.053
O=C([OH+]c1ccccc1)C(=O)[N+](=O)[O-]	O	6.941

CC(=O)CNC(=S)NB(O)O:

ion formed	atom	proton affinity (eV)
CC(=O)CNC(=[SH+])NB(O)O	S	9.550
CC(=O)CNC(=S)NB(O)[OH2+]	O	7.971